Conformers, computed (gas phase, atoms numbered as in the SMILES, hydrogens last, from a machine-learned potential, ±0.1 kcal/mol)

C[C@@H](/C=N\O)Oc1c(F)nnnc1N[C@@H](O)C=O

conformer  shape                                                                                                                                                              ΔE (kcal/mol)
1          C1-C2-C3-N4 -175°; C3-N4-O5-H24 -165°; C1-C2-O6-C7 126°; C2-O6-C7-C8 -56°; N12-C13-N14-C15 12°; hydrogen bond O5-H···O18 2.01 Å; hydrogen bond O16-H···N12 2.17 Å  0.00
2          C1-C2-C3-N4 75°; C3-N4-O5-H24 163°; C1-C2-O6-C7 -163°; C2-O6-C7-C8 -43°; N12-C13-N14-C15 14°; hydrogen bond O5-H···O18 2.03 Å; hydrogen bond O16-H···N12 2.14 Å    0.49
3          C1-C2-C3-N4 -172°; C3-N4-O5-H24 -180°; C1-C2-O6-C7 122°; C2-O6-C7-C8 -52°; N12-C13-N14-C15 6°; hydrogen bond O16-H···N12 2.19 Å                                    0.81
4          C1-C2-C3-N4 73°; C3-N4-O5-H24 166°; C1-C2-O6-C7 -165°; C2-O6-C7-C8 -47°; N12-C13-N14-C15 31°; hydrogen bond O5-H···O16 2.22 Å; hydrogen bond O16-H···O18 2.01 Å    1.94
5          C1-C2-C3-N4 -83°; C3-N4-O5-H24 -176°; C1-C2-O6-C7 -177°; C2-O6-C7-C8 -48°; N12-C13-N14-C15 25°; hydrogen bond O16-H···N12 2.08 Å                                   2.37

C[C@@H](/C=N\O)Oc1c(F)nnnc1N[C@H](O)C=O

conformer  shape                                                                                                                                                             ΔE (kcal/mol)
1          C1-C2-C3-N4 74°; C3-N4-O5-H24 163°; C1-C2-O6-C7 -162°; C2-O6-C7-C8 -47°; N12-C13-N14-C15 33°; hydrogen bond O5-H···O16 2.13 Å; hydrogen bond O16-H···O18 2.00 Å   0.00
2          C1-C2-C3-N4 -142°; C3-N4-O5-H24 -180°; C1-C2-O6-C7 174°; C2-O6-C7-C8 -62°; N12-C13-N14-C15 -16°; hydrogen bond O16-H···O18 2.01 Å                                 2.29
3          C1-C2-C3-N4 -143°; C3-N4-O5-H24 -179°; C1-C2-O6-C7 177°; C2-O6-C7-C8 98°; N12-C13-N14-C15 22°; hydrogen bond O16-H···O18 2.06 Å                                   3.46
4          C1-C2-C3-N4 -160°; C3-N4-O5-H24 171°; C1-C2-O6-C7 -62°; C2-O6-C7-C8 89°; N12-C13-N14-C15 -20°; hydrogen bond N14-H···O5 2.23 Å; hydrogen bond O16-H···N12 2.13 Å  3.77

C[C@@H](/C=N\O)c1cc(P(C)C)c2cnccc2c1

conformer  shape                                                                       ΔE (kcal/mol)
1          C1-C2-C3-N4 -133°; C3-N4-O5-H24 177°; C1-C2-C6-C7 172°; C7-C8-P9-C10 105°   0.00
2          C1-C2-C3-N4 -81°; C3-N4-O5-H24 -178°; C1-C2-C6-C7 -59°; C7-C8-P9-C10 5°     0.59
3          C1-C2-C3-N4 -84°; C3-N4-O5-H24 -178°; C1-C2-C6-C7 135°; C7-C8-P9-C10 -105°  1.02
4          C1-C2-C3-N4 -165°; C3-N4-O5-H24 -180°; C1-C2-C6-C7 94°; C7-C8-P9-C10 -5°    1.25